Calculated conformers (gas phase, atoms numbered as in the SMILES, hydrogens last, from a machine-learned potential, ±0.1 kcal/mol)

**CC(=O)CC=C=CCc1ccco1**

conformer,shape,energy above the lowest (kcal/mol)
1,C1-C2-C4-C5 -159°; C2-C4-C5-C6 131°; C6-C7-C8-C9 11°; C7-C8-C9-C10 -103°,0.00
2,C1-C2-C4-C5 167°; C2-C4-C5-C6 -133°; C6-C7-C8-C9 -114°; C7-C8-C9-C10 12°,0.43
3,C1-C2-C4-C5 -168°; C2-C4-C5-C6 134°; C6-C7-C8-C9 -122°; C7-C8-C9-C10 113°,0.68
4,C1-C2-C4-C5 -172°; C2-C4-C5-C6 127°; C6-C7-C8-C9 -123°; C7-C8-C9-C10 113°,0.71
5,C1-C2-C4-C5 -82°; C2-C4-C5-C6 113°; C6-C7-C8-C9 122°; C7-C8-C9-C10 -113°,0.74

**CC(=O)CC=C=CO**

conformer,shape,energy above the lowest (kcal/mol)
1,C1-C2-C4-C5 -165°; C2-C4-C5-C6 -62°; C6-C7-O8-H16 -19°; hydrogen bond O8-H···O3 2.21 Å,0.00
2,C1-C2-C4-C5 177°; C2-C4-C5-C6 -124°; C6-C7-O8-H16 2°,0.23
3,C1-C2-C4-C5 162°; C2-C4-C5-C6 -134°; C6-C7-O8-H16 -2°,0.43
4,C1-C2-C4-C5 -86°; C2-C4-C5-C6 113°; C6-C7-O8-H16 1°,0.44
5,C1-C2-C4-C5 -67°; C2-C4-C5-C6 -109°; C6-C7-O8-H16 0°,1.49

**CC(=O)CC=C=Cc1ccc(Cl)cc1**

conformer,shape,energy above the lowest (kcal/mol)
1,C1-C2-C4-C5 179°; C2-C4-C5-C6 -111°; C6-C7-C8-C9 -180°,0.00
2,C1-C2-C4-C5 170°; C2-C4-C5-C6 -129°; C6-C7-C8-C9 2°,0.06
3,C1-C2-C4-C5 89°; C2-C4-C5-C6 -102°; C6-C7-C8-C9 -172°,0.20
4,C1-C2-C4-C5 -85°; C2-C4-C5-C6 113°; C6-C7-C8-C9 0°,0.47